Enthalpies of homolysis, calculated (isolated molecules, 298.15 K, some bonds left out, machine-learned potential, ±0.5 kcal/mol)

**CSC1CCN(CN)C1**

bond: radicals formed; enthalpy of homolysis (kcal/mol)
N-H: CSC1CCN(C[NH])C1 + hydrogen atom, [H]; 101.4
C-H: CSC1[CH]CN(CN)C1 + hydrogen atom, [H]; 98.1
C-H: [CH2]SC1CCN(CN)C1 + hydrogen atom, [H]; 93.8
C-H: CSC1CCN([CH]N)C1 + hydrogen atom, [H]; 92.2
C-H: CS[C]1CCN(CN)C1 + hydrogen atom, [H]; 91.7
C-H: CSC1C[CH]N(CN)C1 + hydrogen atom, [H]; 91.3
C-H: CSC1[CH]N(CN)CC1 + hydrogen atom, [H]; 88.7
C-N: [CH2]N1CCC(SC)C1 + amino radical, [NH2]; 80.9
C-S: methyl radical, [CH3] + NCN1CCC([S])C1; 74.3
C-N: CSC1CC[N]C1 + [CH2]N; 74.2
C-S: C[S] + NCN1C[CH]CC1; 70.8

**CSC1CCN(CO)C1**

O-H: CSC1CCN(C[O])C1 + hydrogen atom, [H]; 105.3
C-H: CSC1[CH]CN(CO)C1 + hydrogen atom, [H]; 96.9
C-H: CSC1CCN([CH]O)C1 + hydrogen atom, [H]; 93.8
C-H: [CH2]SC1CCN(CO)C1 + hydrogen atom, [H]; 93.6
C-H: CS[C]1CCN(CO)C1 + hydrogen atom, [H]; 91.4
C-H: CSC1C[CH]N(CO)C1 + hydrogen atom, [H]; 91.2
C-O: [CH2]N1CCC(SC)C1 + hydroxyl radical, [OH]; 90.3
C-H: CSC1[CH]N(CO)CC1 + hydrogen atom, [H]; 89.8
C-N: CSC1CC[N]C1 + [CH2]O; 79.3
C-S: methyl radical, [CH3] + OCN1CCC([S])C1; 74.3
C-S: C[S] + OCN1C[CH]CC1; 70.7

**CSC1CCN(Cc2ccccc2)C1**

C-H: CSC1CCN(Cc2[c]cccc2)C1 + hydrogen atom, [H]; 113.0
C-H: CSC1CCN(Cc2cc[c]cc2)C1 + hydrogen atom, [H]; 112.8
C-H: CSC1CCN(Cc2c[c]ccc2)C1 + hydrogen atom, [H]; 112.5
C-H: CSC1[CH]CN(Cc2ccccc2)C1 + hydrogen atom, [H]; 96.9
C-C: [CH2]N1CCC(SC)C1 + phenyl radical, [c]1ccccc1; 95.9
C-H: [CH2]SC1CCN(Cc2ccccc2)C1 + hydrogen atom, [H]; 93.3
C-H: CS[C]1CCN(Cc2ccccc2)C1 + hydrogen atom, [H]; 91.7
C-H: CSC1C[CH]N(Cc2ccccc2)C1 + hydrogen atom, [H]; 91.4
C-H: CSC1[CH]N(Cc2ccccc2)CC1 + hydrogen atom, [H]; 89.6
C-H: CSC1CCN([CH]c2ccccc2)C1 + hydrogen atom, [H]; 84.6
C-S: methyl radical, [CH3] + [S]C1CCN(Cc2ccccc2)C1; 74.4
C-S: C[S] + [CH]1CCN(Cc2ccccc2)C1; 71.1
C-N: CSC1CC[N]C1 + benzyl radical, [CH2]c1ccccc1; 67.2

**CSC1CCN(F)C1**

C-H: CSC1[CH]CN(F)C1 + hydrogen atom, [H]; 98.3
C-H: [CH2]SC1CCN(F)C1 + hydrogen atom, [H]; 93.9
C-H: CS[C]1CCN(F)C1 + hydrogen atom, [H]; 92.1
C-S: methyl radical, [CH3] + FN1CCC([S])C1; 74.4
C-S: C[S] + FN1C[CH]CC1; 71.0
F-N: CSC1CC[N]C1 + fluorine atom, [F]; 69.5

**CSC1CCN(N)C1**

C-H: CSC1[CH]CN(N)C1 + hydrogen atom, [H]; 97.0
C-H: [CH2]SC1CCN(N)C1 + hydrogen atom, [H]; 93.8
C-H: CSC1C[CH]N(N)C1 + hydrogen atom, [H]; 92.3
C-H: CS[C]1CCN(N)C1 + hydrogen atom, [H]; 91.3
C-H: CSC1[CH]N(N)CC1 + hydrogen atom, [H]; 89.7
N-H: CSC1CCN([NH])C1 + hydrogen atom, [H]; 80.9
C-S: methyl radical, [CH3] + NN1CCC([S])C1; 74.3
C-S: C[S] + NN1C[CH]CC1; 70.9
N-N: CSC1CC[N]C1 + amino radical, [NH2]; 60.9

**CSC1CCN(OC(C)=O)C1**

C-H: [CH2]C(=O)ON1CCC(SC)C1 + hydrogen atom, [H]; 98.9
C-H: CSC1[CH]CN(OC(C)=O)C1 + hydrogen atom, [H]; 97.2
C-H: [CH2]SC1CCN(OC(C)=O)C1 + hydrogen atom, [H]; 93.9
C-H: CSC1C[CH]N(OC(C)=O)C1 + hydrogen atom, [H]; 93.7
C-H: CSC1[CH]N(OC(C)=O)CC1 + hydrogen atom, [H]; 91.9
C-H: CS[C]1CCN(OC(C)=O)C1 + hydrogen atom, [H]; 91.9
C-C: CSC1CCN(O[C]=O)C1 + methyl radical, [CH3]; 91.5
C-S: methyl radical, [CH3] + CC(=O)ON1CCC([S])C1; 74.5
C-S: C[S] + CC(=O)ON1C[CH]CC1; 71.2
C-O: CSC1CCN([O])C1 + acetyl radical, C[C]=O; 65.5
N-O: CSC1CC[N]C1 + CC([O])=O; 51.7